## Reaction enthalpies from bond strengths, calculated (gas phase, 298.15 K, bond dissociation enthalpies in kcal/mol, from a machine-learned potential, ±0.5 kcal/mol)

CC(=O)c1ncco1 + N → CC(N)=O + c1cocn1: ΔH -6.5 kcal/mol
  broken: C-C in CC(=O)c1ncco1 103.4, N-H in N 107.2
  formed: C-N in CC(N)=O 98.0, C-H in c1cocn1 119.1

CC(C)c1coc(N)n1 + O → Nc1nc(O)co1 + CCC: ΔH 11.8 kcal/mol
  broken: C-C in CC(C)c1coc(N)n1 109.5, O-H in O 118.6
  formed: C-O in Nc1nc(O)co1 117.9, C-H in CCC 98.4